**Geometry and vibrations, computed (gas phase, Å, at the energy minimum)**

C=C[C@H](O/C=C\C(=O)O)c1ccncc1, C11H11NO3

Frequencies (harmonic, cm-1): 29, 33, 46, 58, 81, 83, 148, 166, 267, 289, 321, 338, 355, 384, 397, 461, 528, 573, 604, 627, 675, 699, 752, 752, 775, 815, 822, 890, 904, 911, 957, 960, 967, 986, 1007, 1012, 1019, 1069, 1094, 1115, 1153, 1161, 1167, 1224, 1245, 1267, 1294, 1308, 1322, 1338, 1350, 1369, 1442, 1462, 1477, 1531, 1610, 1648, 1689, 1698, 1793, 3020, 3143, 3160, 3170, 3172, 3176, 3192, 3214, 3237, 3240, 3780
Zero-point energy: 5.519 eV
Entropy at 298.15 K (vibrations below 60 cm^-1 counted as 60): 502.9 J/(mol K)
Rotational constants (GHz): 0.967, 0.344, 0.261

26
C11H11NO3
H -3.206 -3.621 -2.583
H -1.438 1.258 -1.895
C -0.631 3.111 0.426
C -1.442 0.201 -1.650
C 2.169 -1.819 1.782
H 0.737 1.356 -0.906
H 3.895 0.751 2.737
C 0.212 0.829 -0.103
H -0.036 3.533 -0.375
O -0.613 -0.190 -0.678
C 2.201 0.863 1.425
C 3.120 0.197 2.223
H 2.250 1.938 1.322
H 0.462 -1.869 0.466
H -2.889 -0.251 -3.075
H 2.177 -2.889 1.943
C 1.220 0.123 0.770
C 1.203 -1.253 0.955
H -1.209 1.378 1.479
C -2.251 -0.647 -2.302
O -1.663 -2.700 -1.218
O -3.230 -2.686 -2.821
N 3.119 -1.126 2.412
H -1.226 3.792 1.016
C -2.313 -2.083 -2.026
C -0.617 1.803 0.677

C=C[C@H](O/C=C\C(=O)OC)C1CC1, C10H14O3

Frequencies (harmonic, cm-1): 21, 39, 60, 76, 81, 87, 152, 169, 176, 215, 280, 299, 323, 373, 384, 407, 451, 586, 618, 679, 747, 776, 794, 814, 826, 855, 908, 935, 950, 953, 966, 1020, 1030, 1045, 1054, 1065, 1093, 1136, 1142, 1161, 1178, 1186, 1210, 1213, 1227, 1234, 1306, 1314, 1325, 1357, 1418, 1458, 1465, 1466, 1486, 1495, 1509, 1517, 1692, 1696, 1775, 3014, 3061, 3140, 3142, 3150, 3153, 3154, 3167, 3171, 3174, 3233, 3238, 3240, 3252
Zero-point energy: 6.111 eV
Entropy at 298.15 K (vibrations below 60 cm^-1 counted as 60): 501.8 J/(mol K)
Rotational constants (GHz): 1.333, 0.416, 0.340

27
C10H14O3
H -1.241 1.128 3.385
C -1.718 1.978 -0.485
O 0.655 -2.286 0.294
H 0.453 -4.803 -0.309
H 0.259 0.897 -2.139
H 0.932 -1.289 -2.848
H -2.488 1.325 -0.089
C -0.314 1.996 1.566
O 0.082 0.420 -0.144
C 0.753 1.372 2.416
C 0.855 -2.274 -0.897
H 2.140 -4.371 -0.001
H 1.147 1.959 3.230
C -2.005 2.903 -1.398
H -0.860 -0.090 2.073
H 1.454 0.714 1.926
H 1.722 -5.323 -1.454
H -1.236 3.556 -1.792
C -0.347 1.774 0.077
C 0.352 0.098 -1.412
C 0.723 -1.131 -1.803
C 1.398 -4.540 -0.777
C -0.667 0.879 2.507
H -3.010 3.042 -1.768
H -0.643 2.988 1.846
O 1.246 -3.372 -1.585
H 0.360 2.449 -0.418

C=C[C@H](O/C=C\C(=O)OC)P(C)C, C9H15O3P

Frequencies (harmonic, cm-1): 20, 39, 52, 54, 69, 79, 149, 161, 170, 178, 207, 216, 243, 254, 280, 298, 356, 365, 385, 395, 487, 609, 630, 691, 728, 747, 761, 812, 815, 847, 897, 899, 929, 948, 958, 967, 979, 1018, 1048, 1051, 1135, 1155, 1186, 1211, 1226, 1243, 1305, 1311, 1315, 1322, 1333, 1454, 1460, 1465, 1476, 1478, 1484, 1488, 1495, 1509, 1685, 1691, 1772, 3018, 3032, 3035, 3062, 3122, 3125, 3131, 3133, 3141, 3145, 3152, 3164, 3174, 3234, 3241
Zero-point energy: 6.193 eV
Entropy at 298.15 K (vibrations below 60 cm^-1 counted as 60): 542.0 J/(mol K)
Rotational constants (GHz): 1.110, 0.360, 0.302

28
C9H15O3P
C -3.986 1.517 2.165
H -3.979 0.549 2.660
C -1.826 1.260 1.319
H 0.110 0.142 -3.365
O 0.468 0.186 -0.080
C -0.228 -0.718 -2.788
H 1.512 1.825 0.606
H 4.279 0.555 -0.537
H -4.435 1.406 1.181
O -2.180 0.231 0.795
H -0.959 -0.398 -2.046
O -2.658 2.031 2.056
H -0.181 -3.435 -1.487
C 1.660 -0.207 -0.786
H 2.027 0.642 -1.372
H -0.340 2.793 1.794
H 1.018 -3.196 -0.222
P 1.213 -1.543 -2.004
C -0.493 1.864 1.269
C 0.546 1.331 0.606
C 3.960 -0.196 0.174
H -0.693 -1.421 -3.478
H 2.401 -1.406 0.896
C 2.710 -0.657 0.176
H -4.532 2.244 2.755
H -0.427 -2.151 -0.281
H 4.697 -0.567 0.870
C 0.316 -2.681 -0.877